Geometry, calculated (isolated molecules, Å, at the energy minimum)

**CSCN(C)[C@@](C)(CC#N)[C@H]1CCOC1, C11H20N2OS**

35
C11H20N2OS
H -0.988 0.255 -2.290
H -3.369 -0.446 1.188
C -1.846 -2.596 0.867
N 0.984 3.921 0.802
C 3.113 -1.344 -1.075
H -0.375 1.922 -2.212
H 0.586 0.643 -2.960
H 2.307 1.114 0.125
O -1.993 -1.749 1.997
C 1.905 1.111 -0.881
C -1.444 -0.321 0.185
C -1.030 -1.773 -0.124
H -1.467 2.319 -0.331
H -2.126 0.262 2.229
N 0.575 0.523 -0.900
H 1.252 1.080 1.858
C -0.237 0.640 0.324
S 3.077 0.230 -1.945
H -2.084 0.063 -0.609
H -1.469 2.081 1.407
C -2.307 -0.480 1.455
C -0.836 2.061 0.520
H 0.033 -1.905 0.059
H -1.222 -2.049 -1.160
C 0.173 3.106 0.676
H -1.359 -3.510 1.194
H 3.522 -1.224 -0.073
H 3.756 -2.012 -1.644
H 1.214 -0.607 1.338
H 2.112 -1.765 -1.025
H 1.923 2.143 -1.248
C -0.098 0.861 -2.143
H -2.833 -2.843 0.458
C 0.598 0.266 1.549
H -0.047 0.023 2.390

Rotational constants (GHz): 0.673, 0.411, 0.304

**CSCN(C)[C@@]1(NC(=O)c2c[nH]c3cnccc23)OCC[C@@H]1O, C15H20N4O3S**

43
C15H20N4O3S
N -2.288 -1.147 -3.577
H 2.035 -0.677 3.336
O 0.251 1.658 -1.874
H 1.267 -3.131 -0.355
C -0.265 0.745 -1.228
C -0.179 0.671 3.023
C 2.234 3.173 0.084
H -3.629 -3.153 0.942
H 3.204 3.647 0.214
O 2.669 0.908 -0.806
H -2.001 -1.333 0.848
C -1.213 -0.185 -1.862
H 2.707 -0.433 1.718
C -3.347 -2.738 -0.016
H -0.877 -0.112 2.701
C 1.206 3.602 1.109
C -2.423 -1.710 -0.071
C -1.386 -0.193 -3.226
N 0.022 0.506 0.073
C 2.294 1.666 0.311
C -3.651 -2.821 -2.286
H 1.809 -1.438 -0.448
H -4.148 -3.270 -3.137
N -3.952 -3.295 -1.086
H 2.831 -2.663 0.337
H 2.068 1.177 -1.515
H -0.681 1.631 2.975
H -0.907 0.437 -3.955
O 0.222 2.568 1.065
H 0.700 4.533 0.875
C 1.786 -0.506 2.290
N 1.034 0.720 2.218
H -0.262 -0.375 0.477
S 0.955 -2.061 1.729
H 3.024 1.450 1.088
C 1.808 -2.340 0.159
H 1.636 3.665 2.113
C -2.080 -1.206 -1.333
H -2.580 -1.352 -4.514
C 0.876 1.334 0.908
H 0.104 0.464 4.054
C -2.732 -1.787 -2.440
H 1.858 3.368 -0.919

Rotational constants (GHz): 0.390, 0.184, 0.154

**CSCN(C)[C@@]1(SCc2c(Cl)cc(Br)nc2COCO)CN1, C13H19BrClN3O2S2**

41
C13H19BrClN3O2S2
N -2.226 -0.892 -0.642
C 2.675 0.850 1.589
H 1.991 0.483 2.358
S -2.821 -3.076 -2.167
C 1.103 1.296 -0.396
H 3.452 1.449 2.069
H -4.144 -0.045 -0.262
Br 1.662 5.756 0.703
N 2.079 3.052 0.948
S 0.123 -1.057 0.699
C 1.431 3.942 0.226
H -2.693 1.426 0.887
H -1.131 -3.371 -3.790
H 0.120 4.399 -1.428
C -1.149 -2.900 -2.811
Cl -0.551 1.887 -2.485
C -2.577 -2.304 -0.559
C 0.465 2.289 -1.145
H -0.893 -1.848 -2.910
H -1.060 1.327 1.708
H 0.236 -0.297 -1.539
C 1.927 1.757 0.647
O 3.150 -1.737 2.683
H 4.699 -0.537 2.329
H -3.793 -0.521 -1.936
C -3.369 -0.079 -1.038
C -1.883 0.805 1.241
C 0.886 -0.162 -0.680
C 0.614 3.636 -0.849
H -0.434 -3.398 -2.158
O 3.254 -0.241 0.893
C 3.966 -1.097 1.746
H 4.464 -1.805 1.085
C -1.565 -0.465 0.551
H -3.506 -2.463 -0.001
H 2.511 -2.274 2.206
H -1.711 -0.741 2.588
H 1.831 -0.666 -0.859
H -3.043 0.930 -1.274
H -1.772 -2.827 -0.045
N -2.316 -0.482 1.816

Rotational constants (GHz): 0.252, 0.107, 0.088

**CSCN(C)[C@@H]1[C@@H](S)N1/C=N\O, C6H13N3OS2**

25
C6H13N3OS2
N 2.051 -2.470 -0.609
H 3.242 -1.219 -1.295
H 1.452 0.741 0.351
C -1.512 1.511 -0.968
H 0.597 -3.559 0.219
H -1.185 1.591 -2.015
H -1.630 2.513 -0.564
H -0.124 -0.720 -1.642
S 0.693 2.920 0.970
H 1.209 1.467 2.819
C -1.345 -1.578 -0.024
O 2.376 -1.128 -0.892
C 0.910 -2.558 -0.040
S -2.047 -2.925 -0.954
H -2.473 1.002 -0.942
C -0.439 -0.561 -0.608
H 1.104 1.777 -1.044
H 0.279 2.901 3.297
N -0.556 0.782 -0.149
C 0.379 2.117 2.551
N 0.073 -1.522 0.360
C 0.736 1.446 -0.064
H -1.234 -2.822 -2.012
H -0.541 1.541 2.498
H -2.016 -1.248 0.757

Rotational constants (GHz): 1.018, 0.425, 0.349

**CSCN(C)[C@@H]1[C@H](S)N1/C=N/O, C6H13N3OS2**

25
C6H13N3OS2
C 0.742 0.992 -1.047
S -1.614 -2.582 0.092
H 1.302 -2.315 -1.163
C -0.564 -1.624 1.154
N 0.524 -0.421 -0.766
C -1.425 1.224 -2.684
H -1.806 1.394 -3.688
N -0.780 -0.177 1.267
C -0.696 0.405 2.533
H 0.912 2.182 4.262
H 1.585 -1.100 -2.422
H -1.339 -1.833 -0.986
C 0.438 -0.649 0.639
N 0.312 1.112 2.859
S 0.362 1.436 -2.749
H -0.308 -2.148 2.067
C 1.552 -1.272 -1.349
H -1.554 0.276 3.186
H 1.785 1.292 -0.882
H -1.871 1.944 -2.001
H 0.105 1.571 -0.379
H 2.546 -1.064 -0.926
H -1.672 0.214 -2.369
H 1.354 -0.528 1.219
O 0.110 1.671 4.133

Rotational constants (GHz): 0.771, 0.458, 0.348

**CSCN(C)[C@@H]1CNC[C@@H](/C(=N\O)C(=O)O)C1, C10H19N3O3S**

36
C10H19N3O3S
H -2.174 0.962 -2.234
O -2.441 2.885 0.635
H 1.215 -0.674 2.958
C -0.251 -1.153 0.422
H -2.737 0.844 -0.555
H -1.015 0.641 1.323
S 2.623 -2.158 1.639
C 2.148 -1.315 0.068
H -2.353 -1.252 0.663
H -0.145 -3.015 -1.604
H 0.698 0.742 0.951
O 1.638 2.393 -1.292
H 0.616 -3.665 -0.126
H 1.603 -3.185 -1.515
H 0.151 0.695 -1.480
C -1.954 0.531 -1.256
C 0.712 -2.935 -0.941
N 0.574 3.201 -0.907
C -1.609 3.336 -0.114
N -1.887 -0.922 -1.392
H 2.331 3.038 -1.453
H -1.706 -2.634 -0.217
C 2.280 -0.860 2.845
N 0.837 -1.569 -0.463
H -0.136 -1.630 1.408
H -2.763 -1.262 -1.763
O -1.602 4.612 -0.517
C -0.484 2.518 -0.662
H 2.787 0.062 2.564
H 2.305 -0.250 0.228
C -0.595 1.026 -0.760
H 2.879 -1.654 -0.662
C -0.257 0.368 0.585
C -1.626 -1.555 -0.107
H 2.682 -1.201 3.796
H -2.343 5.035 -0.064

Rotational constants (GHz): 0.640, 0.257, 0.223